## Computed enthalpies of isomers (isolated molecules, 298.15 K)

### C8H10FNO (±2 kJ/mol)

isomer,ΔH relative to the lowest isomer listed (kJ/mol)
NC[C@H](O)c1ccc(F)cc1,0
NC(=O)[C@@H]1C=C[C@H](CF)C=C1,18
NCCOc1cccc(F)c1,38

### C10H15NO2 (±1 kJ/mol)

isomer,ΔH relative to the lowest isomer listed (kJ/mol)
C=C[C@H](N/C=C\CC(C)=O)[C@@H]1CO1,0
C=C[C@H](N/C=C\CC(C)=O)[C@H]1CO1,2
C=C[C@H](N/C=C/CC(C)=O)[C@H]1CO1,9
C=C[C@H](N/C=C/CC(C)=O)[C@@H]1CO1,12

### C6H8O4S (±0.9 kJ/mol)

isomer,ΔH relative to the lowest isomer listed (kJ/mol)
COC(=O)/C(O)=C/C(=O)CS,0
COC(=O)/C(O)=C\C(=O)CS,35

### C8H12F2 (±1.9 kJ/mol)

isomer,ΔH relative to the lowest isomer listed (kJ/mol)
CC(C)[C@H]1C=C(C(F)F)C1,0
CC/C(=C/C(F)F)C1CC1,4
CC/C=C(/C(F)F)C1CC1,4
FC(F)[C@H]1CC[C@@H]1C1CC1,15
CC(C)(C)[C@H]1C=C1C(F)F,98